# Computed conformers (isolated molecules, atoms numbered as in the SMILES, hydrogens last, ±0.1 kcal/mol)

## C=CCOc1c(O)c[nH]c1C(C)=O

conformer: shape | relative energy (kcal/mol)
- 1: C1-C2-C3-O4 0°; C2-C3-O4-C5 -101°; C3-O4-C5-C6 39°; C5-C6-O7-H19 34°; N9-C10-C11-C12 179° | 0.00
- 2: C1-C2-C3-O4 -125°; C2-C3-O4-C5 115°; C3-O4-C5-C6 -61°; C5-C6-O7-H19 -12°; N9-C10-C11-C12 -180° | 1.04
- 3: C1-C2-C3-O4 -121°; C2-C3-O4-C5 -72°; C3-O4-C5-C6 -72°; C5-C6-O7-H19 -30°; N9-C10-C11-C12 -176° | 1.06
- 4: C1-C2-C3-O4 -119°; C2-C3-O4-C5 -69°; C3-O4-C5-C6 -59°; C5-C6-O7-H19 -172°; N9-C10-C11-C12 -180° | 1.84
- 5: C1-C2-C3-O4 0°; C2-C3-O4-C5 -180°; C3-O4-C5-C6 0°; C5-C6-O7-H19 180°; N9-C10-C11-C12 180° | 2.28

## C=CCOc1ccc(S(C)(=O)=O)c2cncnc12

- 1: C1-C2-C3-O4 -127°; C2-C3-O4-C5 -178°; C3-O4-C5-C6 -2°; C7-C8-S9-C10 -106° | 0.00
- 2: C1-C2-C3-O4 127°; C2-C3-O4-C5 177°; C3-O4-C5-C6 2°; C7-C8-S9-C10 -106° | 0.01
- 3: C1-C2-C3-O4 -122°; C2-C3-O4-C5 51°; C3-O4-C5-C6 -133°; C7-C8-S9-C10 -105° | 0.75
- 4: C1-C2-C3-O4 -120°; C2-C3-O4-C5 -131°; C3-O4-C5-C6 -129°; C7-C8-S9-C10 -105° | 1.64
- 5: C1-C2-C3-O4 -2°; C2-C3-O4-C5 147°; C3-O4-C5-C6 -139°; C7-C8-S9-C10 -105° | 1.74

## C=CCOc1n[nH]c(SC(=O)O)n1

- 1: C1-C2-C3-O4 -125°; C2-C3-O4-C5 -178°; C3-O4-C5-N6 -1°; N7-C8-S9-C10 179°; C8-S9-C10-O11 -180°; hydrogen bond O12-H···N13 1.65 Å | 0.00
- 2: C1-C2-C3-O4 128°; C2-C3-O4-C5 -75°; C3-O4-C5-N6 172°; N7-C8-S9-C10 -171°; C8-S9-C10-O11 177°; hydrogen bond O12-H···N13 1.64 Å | 1.00
- 3: C1-C2-C3-O4 -4°; C2-C3-O4-C5 -79°; C3-O4-C5-N6 179°; N7-C8-S9-C10 -166°; C8-S9-C10-O11 176°; hydrogen bond O12-H···N13 1.66 Å | 1.41
- 4: C1-C2-C3-O4 -125°; C2-C3-O4-C5 -179°; C3-O4-C5-N6 0°; N7-C8-S9-C10 0°; C8-S9-C10-O11 0°; hydrogen bond N7-H···O11 2.03 Å | 1.49

## C=CCOc1nnc(OC(F)(F)F)s1

- 1: C1-C2-C3-O4 -123°; C2-C3-O4-C5 -178°; C3-O4-C5-N6 -1°; N7-C8-O9-C10 0°; C8-O9-C10-F11 -180° | 0.00
- 2: C1-C2-C3-O4 -112°; C2-C3-O4-C5 -77°; C3-O4-C5-N6 0°; N7-C8-O9-C10 -3°; C8-O9-C10-F11 -60° | 0.05
- 3: C1-C2-C3-O4 0°; C2-C3-O4-C5 179°; C3-O4-C5-N6 0°; N7-C8-O9-C10 0°; C8-O9-C10-F11 180° | 0.15
- 4: C1-C2-C3-O4 114°; C2-C3-O4-C5 77°; C3-O4-C5-N6 1°; N7-C8-O9-C10 -114°; C8-O9-C10-F11 53° | 0.48

19
C=CCOc1nnc(OC(F)(F)F)s1 conformer 1, 0.00 kcal/mol
C -3.2963 -0.6404 -3.0436
C -2.0579 -0.1711 -2.9143
C -1.1758 -0.5436 -1.7770
O -0.7770 0.6858 -1.1201
C 0.0468 0.5110 -0.0977
N 0.4865 -0.6243 0.3355
N 1.3290 -0.4668 1.4227
C 1.4653 0.7683 1.7331
O 2.2194 1.2641 2.7482
C 2.9156 0.3805 3.5343
F 3.5476 1.1153 4.4291
F 3.8048 -0.3053 2.8406
F 2.1164 -0.4618 4.1614
S 0.6040 1.9173 0.7653
H -3.9085 -0.3884 -3.8966
H -3.7248 -1.2967 -2.2981
H -1.6363 0.4895 -3.6613
H -1.6880 -1.1786 -1.0559
H -0.2709 -1.0547 -2.1056

19
C=CCOc1nnc(OC(F)(F)F)s1 conformer 2, 0.05 kcal/mol
C -2.8923 -1.3058 2.6084
C -1.7806 -1.1507 1.8922
C -0.5941 -0.4172 2.4187
O -0.3742 0.8312 1.7070
C 0.1859 0.7092 0.5138
N 0.5435 -0.3955 -0.0542
N 1.1078 -0.1745 -1.2988
C 1.1335 1.0735 -1.5850
O 1.6188 1.6272 -2.7266
C 2.2044 0.8023 -3.6537
F 3.2495 0.1652 -3.1594
F 1.3532 -0.0808 -4.1405
F 2.6079 1.5896 -4.6322
S 0.4870 2.1599 -0.4018
H -2.9813 -0.8895 3.6033
H -3.7377 -1.8567 2.2236
H -1.6932 -1.5689 0.8985
H 0.3137 -1.0129 2.3395
H -0.7516 -0.1056 3.4470

19
C=CCOc1nnc(OC(F)(F)F)s1 conformer 3, 0.15 kcal/mol
C -3.4226 2.4215 0.3612
C -3.2301 1.5789 -0.6493
C -2.0408 0.7016 -0.8328
O -1.1257 0.9191 0.2539
C -0.0283 0.1791 0.2010
N 0.2648 -0.6796 -0.7189
N 1.4853 -1.2880 -0.4808
C 2.0249 -0.8487 0.5945
O 3.2195 -1.2355 1.1115
C 3.9409 -2.1917 0.4409
F 5.0393 -2.3755 1.1475
F 4.2752 -1.7989 -0.7738
F 3.2891 -3.3363 0.3590
S 1.1463 0.3575 1.4734
H -2.6948 2.5298 1.1510
H -4.3199 3.0191 0.4140
H -3.9736 1.4846 -1.4316
H -1.5280 0.9156 -1.7716
H -2.3214 -0.3525 -0.8494

19
C=CCOc1nnc(OC(F)(F)F)s1 conformer 4, 0.48 kcal/mol
C -3.3977 -0.0344 2.0996
C -2.4529 0.3833 1.2600
C -1.3843 1.3355 1.6762
O -0.0709 0.7110 1.6507
C 0.4626 0.5637 0.4493
N -0.0701 0.9337 -0.6729
N 0.7373 0.6341 -1.7474
C 1.8210 0.0518 -1.3813
O 2.7989 -0.2493 -2.2846
C 3.0373 -1.5725 -2.5063
F 1.9343 -2.2304 -2.8259
F 3.8993 -1.6527 -3.4934
F 3.5608 -2.1617 -1.4313
S 2.0170 -0.1990 0.3264
H -4.1774 -0.7086 1.7775
H -3.4180 0.2934 3.1307
H -2.4374 0.0553 0.2293
H -1.5083 1.6351 2.7122
H -1.3513 2.2117 1.0313

## C=CCOc1nnns1

- 1: C1-C2-C3-O4 -116°; C2-C3-O4-C5 -78°; C3-O4-C5-N6 0° | 0.00
- 2: C1-C2-C3-O4 123°; C2-C3-O4-C5 179°; C3-O4-C5-N6 0° | 0.04
- 3: C1-C2-C3-O4 -115°; C2-C3-O4-C5 81°; C3-O4-C5-N6 8° | 0.06
- 4: C1-C2-C3-O4 0°; C2-C3-O4-C5 -179°; C3-O4-C5-N6 0° | 0.25
- 5: C1-C2-C3-O4 -2°; C2-C3-O4-C5 -85°; C3-O4-C5-N6 -5° | 0.69

14
C=CCOc1nnns1 conformer 1, 0.00 kcal/mol
C -1.3807 0.3700 2.2785
C -0.5910 0.4805 1.2124
C -1.0890 0.2445 -0.1719
O -0.4377 -0.9038 -0.7872
C 0.7839 -0.6950 -1.2330
N 1.4380 0.4364 -1.1653
N 2.6656 0.3133 -1.7271
N 2.9656 -0.8297 -2.2000
S 1.6924 -1.9292 -1.9896
H -2.4196 0.0833 2.1806
H -1.0131 0.5726 3.2735
H 0.4456 0.7733 1.3132
H -2.1410 -0.0233 -0.1707
H -0.9191 1.1071 -0.8135

14
C=CCOc1nnns1 conformer 2, 0.04 kcal/mol
C 2.2158 1.8593 -0.3823
C 1.7138 0.6537 -0.6368
C 0.6460 0.0377 0.1937
O -0.4571 -0.2765 -0.6982
C -1.4921 -0.8514 -0.1195
N -1.5844 -1.1431 1.1521
N -2.7800 -1.7238 1.4219
N -3.5748 -1.8791 0.4399
S -2.8901 -1.2935 -0.9969
H 1.8429 2.4588 0.4372
H 3.0136 2.2738 -0.9801
H 2.0884 0.0615 -1.4621
H 0.9686 -0.8913 0.6627
H 0.2895 0.7138 0.9684

14
C=CCOc1nnns1 conformer 3, 0.06 kcal/mol
C 0.6922 -2.0553 -0.2949
C 0.5632 -1.3411 0.8210
C -0.6481 -0.5242 1.1154
O -0.3099 0.8922 1.1610
C -0.2200 1.4927 -0.0097
N -0.5428 0.9731 -1.1659
N -0.3499 1.8702 -2.1636
N 0.0961 3.0142 -1.8262
S 0.3382 3.1022 -0.1517
H -0.0824 -2.0521 -1.0494
H 1.5742 -2.6498 -0.4819
H 1.3511 -1.3263 1.5638
H -1.0370 -0.7182 2.1109
H -1.4251 -0.6775 0.3711

14
C=CCOc1nnns1 conformer 4, 0.25 kcal/mol
C 2.0093 -1.7319 0.0262
C 1.8656 -0.5603 0.6383
C 0.6721 0.3254 0.5473
O -0.3068 -0.2951 -0.3082
C -1.4105 0.4030 -0.4867
N -1.6611 1.5729 0.0407
N -2.8841 2.0157 -0.3438
N -3.5503 1.2549 -1.1168
S -2.6897 -0.1629 -1.4677
H 1.2335 -2.1378 -0.6051
H 2.9142 -2.3070 0.1490
H 2.6567 -0.1715 1.2679
H 0.2221 0.4939 1.5263
H 0.9288 1.3008 0.1327

## C=CC[P@](C)[C@H](OC(=O)c1noc(C)n1)O[C@H]1CCCNC1

- 1: C1-C2-C3-P4 114°; C2-C3-P4-C5 54°; C3-P4-C6-O7 -59°; P4-C6-O7-C8 148°; C6-O7-C8-O9 9°; O16 on C17 equatorial | 0.00
- 2: C1-C2-C3-P4 110°; C2-C3-P4-C5 -78°; C3-P4-C6-O7 171°; P4-C6-O7-C8 134°; C6-O7-C8-O9 2°; O16 on C17 equatorial | 0.26
- 3: C1-C2-C3-P4 -106°; C2-C3-P4-C5 -71°; C3-P4-C6-O7 173°; P4-C6-O7-C8 134°; C6-O7-C8-O9 2°; O16 on C17 equatorial | 0.77
- 4: C1-C2-C3-P4 -112°; C2-C3-P4-C5 27°; C3-P4-C6-O7 174°; P4-C6-O7-C8 138°; C6-O7-C8-O9 2°; O16 on C17 equatorial | 1.21
- 5: C1-C2-C3-P4 -124°; C2-C3-P4-C5 -175°; C3-P4-C6-O7 -53°; P4-C6-O7-C8 -48°; C6-O7-C8-O9 -1°; O16 on C17 equatorial | 4.04